## Bond lengths and angles (calculated, isolated molecules, atoms numbered as in the SMILES, hydrogens last)

### C=C[C@H](OC)OC/C=C\Oc1ccccc1

| bond | length (Å) |
| --- | --- |
| C1=C2 | 1.330 |
| C2-C3 | 1.501 |
| C3-O4 | 1.396 |
| O4-C5 | 1.414 |
| C3-O6 | 1.412 |
| O6-C7 | 1.431 |
| C7-C8 | 1.495 |
| C8=C9 | 1.329 |
| C9-O10 | 1.372 |
| O10-C11 | 1.372 |
| C11:C12 | 1.390 |
| C12:C13 | 1.393 |
| C13:C14 | 1.389 |
| C14:C15 | 1.393 |
| C15:C16 | 1.388 |
| C16:C11 | 1.391 |
| C1-H17 | 1.080 |
| C1-H18 | 1.080 |
| C2-H19 | 1.083 |
| C3-H20 | 1.096 |
| C5-H21 | 1.093 |
| C5-H22 | 1.087 |
| C5-H23 | 1.090 |
| C7-H24 | 1.089 |
| C7-H25 | 1.090 |
| C8-H26 | 1.082 |
| C9-H27 | 1.084 |
| C12-H28 | 1.080 |
| C13-H29 | 1.081 |
| C14-H30 | 1.080 |
| C15-H31 | 1.081 |
| C16-H32 | 1.080 |

| angle | value (degrees) |
| --- | --- |
| C1-C2-C3 | 124.8 |
| C2-C3-O4 | 109.1 |
| C2-C3-O6 | 112.1 |
| O4-C3-O6 | 113.2 |
| C3-O4-C5 | 112.6 |
| C3-O6-C7 | 115.5 |
| O6-C7-C8 | 112.4 |
| C7-C8-C9 | 123.8 |
| C8-C9-O10 | 121.5 |
| C9-O10-C11 | 116.4 |
| O10-C11-C12 | 122.3 |
| O10-C11-C16 | 116.7 |
| C12-C11-C16 | 121.0 |
| C11-C12-C13 | 119.0 |

### C=C[C@H](OC)OC/C=C\[N+](=O)[O-]

| bond | length (Å) |
| --- | --- |
| C1=C2 | 1.329 |
| C2-C3 | 1.500 |
| C3-O4 | 1.392 |
| O4-C5 | 1.417 |
| C3-O6 | 1.416 |
| O6-C7 | 1.422 |
| C7-C8 | 1.492 |
| C8=C9 | 1.331 |
| C9-N10 | 1.448 |
| N10=O11 | 1.224 |
| N10-O12 | 1.226 |
| C1-H13 | 1.080 |
| C1-H14 | 1.080 |
| C2-H15 | 1.083 |
| C3-H16 | 1.095 |
| C5-H17 | 1.093 |
| C5-H18 | 1.090 |
| C5-H19 | 1.085 |
| C7-H20 | 1.091 |
| C7-H21 | 1.092 |
| C8-H22 | 1.083 |
| C9-H23 | 1.076 |

| angle | value (degrees) |
| --- | --- |
| C1-C2-C3 | 124.7 |
| C2-C3-O4 | 109.5 |
| C2-C3-O6 | 111.7 |
| O4-C3-O6 | 112.1 |
| C3-O4-C5 | 112.7 |
| C3-O6-C7 | 113.5 |
| O6-C7-C8 | 105.9 |
| C7-C8-C9 | 129.1 |
| C8-C9-N10 | 123.0 |
| C9-N10-O11 | 116.4 |
| C9-N10-O12 | 118.6 |
| O11-N10-O12 | 125.0 |

### C=C[C@H](OC)OC/C=C/c1ccc(F)cc1

| bond | length (Å) |
| --- | --- |
| C1=C2 | 1.330 |
| C2-C3 | 1.500 |
| C3-O4 | 1.410 |
| O4-C5 | 1.420 |
| C3-O6 | 1.400 |
| O6-C7 | 1.428 |
| C7-C8 | 1.494 |
| C8=C9 | 1.338 |
| C9-C10 | 1.467 |
| C10:C11 | 1.397 |
| C11:C12 | 1.390 |
| C12:C13 | 1.381 |
| C13-F14 | 1.343 |
| C13:C15 | 1.385 |
| C15:C16 | 1.387 |
| C16:C10 | 1.399 |
| C1-H17 | 1.080 |
| C1-H18 | 1.080 |
| C2-H19 | 1.083 |
| C3-H20 | 1.094 |
| C5-H21 | 1.090 |
| C5-H22 | 1.086 |
| C5-H23 | 1.091 |
| C7-H24 | 1.089 |
| C7-H25 | 1.092 |
| C8-H26 | 1.085 |
| C9-H27 | 1.086 |
| C11-H28 | 1.082 |
| C12-H29 | 1.080 |
| C15-H30 | 1.080 |
| C16-H31 | 1.081 |

| angle | value (degrees) |
| --- | --- |
| C1-C2-C3 | 124.9 |
| C2-C3-O4 | 112.1 |
| C2-C3-O6 | 108.9 |
| O4-C3-O6 | 112.1 |
| C3-O4-C5 | 113.9 |
| C3-O6-C7 | 113.1 |
| O6-C7-C8 | 112.1 |
| C7-C8-C9 | 122.7 |
| C8-C9-C10 | 126.6 |
| C9-C10-C11 | 118.9 |
| C9-C10-C16 | 122.8 |
| C11-C10-C16 | 118.3 |
| C10-C11-C12 | 121.5 |
| C11-C12-C13 | 118.3 |

### C=C[C@H](OC)OC/C=C\c1ccc(F)cc1

| bond | length (Å) |
| --- | --- |
| C1=C2 | 1.330 |
| C2-C3 | 1.501 |
| C3-O4 | 1.407 |
| O4-C5 | 1.420 |
| C3-O6 | 1.398 |
| O6-C7 | 1.429 |
| C7-C8 | 1.494 |
| C8=C9 | 1.340 |
| C9-C10 | 1.471 |
| C10:C11 | 1.399 |
| C11:C12 | 1.388 |
| C12:C13 | 1.383 |
| C13-F14 | 1.343 |
| C13:C15 | 1.382 |
| C15:C16 | 1.390 |
| C16:C10 | 1.399 |
| C1-H17 | 1.080 |
| C1-H18 | 1.080 |
| C2-H19 | 1.083 |
| C3-H20 | 1.096 |
| C5-H21 | 1.085 |
| C5-H22 | 1.091 |
| C5-H23 | 1.090 |
| C7-H24 | 1.095 |
| C7-H25 | 1.091 |
| C8-H26 | 1.082 |
| C9-H27 | 1.085 |
| C11-H28 | 1.082 |
| C12-H29 | 1.080 |
| C15-H30 | 1.080 |
| C16-H31 | 1.081 |

| angle | value (degrees) |
| --- | --- |
| C1-C2-C3 | 124.7 |
| C2-C3-O4 | 112.2 |
| C2-C3-O6 | 108.9 |
| O4-C3-O6 | 112.5 |
| C3-O4-C5 | 113.7 |
| C3-O6-C7 | 112.4 |
| O6-C7-C8 | 109.1 |
| C7-C8-C9 | 125.3 |
| C8-C9-C10 | 127.2 |
| C9-C10-C11 | 119.1 |
| C9-C10-C16 | 122.4 |
| C11-C10-C16 | 118.5 |
| C10-C11-C12 | 121.3 |
| C11-C12-C13 | 118.3 |

### C=C[C@H](OC/C=C/B(O)O)[C@H]1CO1

| bond | length (Å) |
| --- | --- |
| C1=C2 | 1.331 |
| C2-C3 | 1.497 |
| C3-O4 | 1.417 |
| O4-C5 | 1.416 |
| C5-C6 | 1.498 |
| C6=C7 | 1.338 |
| C7-B8 | 1.553 |
| B8-O9 | 1.370 |
| B8-O10 | 1.363 |
| C3-C11 | 1.515 |
| C11-C12 | 1.459 |
| C12-O13 | 1.435 |
| O13-C11 | 1.424 |
| C1-H14 | 1.080 |
| C1-H15 | 1.083 |
| C2-H16 | 1.084 |
| C3-H17 | 1.095 |
| C5-H18 | 1.092 |
| C5-H19 | 1.093 |
| C6-H20 | 1.086 |
| C7-H21 | 1.087 |
| O9-H22 | 0.957 |
| O10-H23 | 0.959 |
| C11-H24 | 1.085 |
| C12-H25 | 1.082 |
| C12-H26 | 1.081 |

| angle | value (degrees) |
| --- | --- |
| C1-C2-C3 | 123.8 |
| C2-C3-O4 | 108.1 |
| C2-C3-C11 | 109.4 |
| O4-C3-C11 | 110.9 |
| C3-O4-C5 | 113.6 |
| O4-C5-C6 | 113.6 |
| C5-C6-C7 | 125.6 |
| C6-C7-B8 | 122.1 |
| C7-B8-O9 | 122.8 |
| C7-B8-O10 | 119.6 |
| O9-B8-O10 | 117.6 |
| C3-C11-C12 | 121.3 |
| C3-C11-O13 | 116.9 |
| C12-C11-O13 | 59.7 |

### C=C[C@H](OC/C=C/B(O)O)[C@@H]1CO1

| bond | length (Å) |
| --- | --- |
| C1=C2 | 1.332 |
| C2-C3 | 1.500 |
| C3-O4 | 1.423 |
| O4-C5 | 1.420 |
| C5-C6 | 1.498 |
| C6=C7 | 1.338 |
| C7-B8 | 1.559 |
| B8-O9 | 1.361 |
| B8-O10 | 1.366 |
| C3-C11 | 1.499 |
| C11-C12 | 1.458 |
| C12-O13 | 1.431 |
| O13-C11 | 1.425 |
| C1-H14 | 1.083 |
| C1-H15 | 1.080 |
| C2-H16 | 1.085 |
| C3-H17 | 1.096 |
| C5-H18 | 1.089 |
| C5-H19 | 1.094 |
| C6-H20 | 1.088 |
| C7-H21 | 1.087 |
| O9-H22 | 0.960 |
| O10-H23 | 0.957 |
| C11-H24 | 1.085 |
| C12-H25 | 1.083 |
| C12-H26 | 1.082 |

| angle | value (degrees) |
| --- | --- |
| C1-C2-C3 | 123.3 |
| C2-C3-O4 | 111.2 |
| C2-C3-C11 | 111.4 |
| O4-C3-C11 | 106.0 |
| C3-O4-C5 | 113.3 |
| O4-C5-C6 | 111.7 |
| C5-C6-C7 | 124.6 |
| C6-C7-B8 | 124.6 |
| C7-B8-O9 | 117.8 |
| C7-B8-O10 | 124.3 |
| O9-B8-O10 | 117.8 |
| C3-C11-C12 | 120.3 |
| C3-C11-O13 | 116.0 |
| C12-C11-O13 | 59.5 |